Calculated positions (Å) and forces (eV/Å, ±0.009), distorted molecules. Atoms in the order of the SMILES, hydrogens last

CCCOC(=O)OCOc1ccccc1:

Energy above the relaxed shape: 1.630 eV

atom x y z Fx Fy Fz
C1 -2.340 3.332 -2.127 2.331 0.643 1.131
C2 -2.285 3.739 -0.589 -4.009 -2.937 -1.924
C3 -2.146 2.491 0.316 -2.564 0.685 -3.289
O4 -0.962 1.842 0.027 1.668 0.597 0.703
C5 -0.982 0.751 -0.654 0.445 -4.233 -1.258
O6 -1.945 0.086 -1.081 2.466 2.199 1.011
O7 0.387 0.312 -0.745 -2.875 0.114 -0.299
C8 0.478 -1.072 -1.331 2.436 4.768 -2.781
O9 0.204 -1.985 -0.471 -0.064 -2.414 2.397
C10 1.221 -2.276 0.450 -1.942 -2.554 0.289
C11 1.062 -3.532 1.050 1.547 0.293 1.270
C12 2.011 -3.957 2.056 -1.892 0.563 -1.887
C13 3.064 -3.115 2.347 -1.550 1.464 -1.225
C14 3.151 -1.817 1.745 -0.502 -3.854 1.301
C15 2.235 -1.454 0.833 0.045 2.820 -2.118
H16 -1.323 2.862 -2.332 -1.339 0.544 -0.224
H17 -3.108 2.631 -2.368 -0.501 -0.527 0.128
H18 -2.469 4.217 -2.770 0.208 -0.320 0.326
H19 -1.513 4.348 -0.409 2.838 2.525 0.535
H20 -3.256 4.249 -0.379 0.811 -0.309 0.273
H21 -2.962 1.811 0.040 0.026 0.154 0.523
H22 -2.210 2.814 1.295 0.339 0.095 2.168
H23 -0.152 -1.024 -2.214 -0.322 -0.649 0.287
H24 1.565 -1.021 -1.658 -1.143 -0.420 0.317
H25 0.211 -4.138 0.820 -0.264 -0.189 -0.229
H26 1.788 -4.912 2.539 0.534 0.411 -0.028
H27 3.658 -3.367 3.141 1.805 -0.495 1.620
H28 3.925 -1.212 2.033 1.646 1.540 0.507
H29 2.340 -0.476 0.333 -0.177 -0.514 0.475

CC(C)(C)[C@@H]1CC[C@@H](C(=O)O)CC1:

Energy above the relaxed shape: 2.005 eV

atom x y z Fx Fy Fz
C1 0.485 -0.713 2.865 -0.012 0.009 -0.011
C2 -0.099 -1.269 1.563 0.040 0.019 0.003
C3 0.804 -2.398 1.063 -0.010 -0.011 0.008
C4 -1.478 -1.849 1.886 -0.021 0.022 0.008
C5 -0.243 -0.127 0.524 -0.021 -0.012 0.024
C6 -0.886 -0.566 -0.794 0.128 0.042 -0.003
C7 -1.110 0.612 -1.737 -0.258 0.252 -0.273
C8 0.198 1.329 -2.029 1.619 -2.855 1.915
C9 0.204 2.411 -2.879 -12.344 6.310 -3.696
O10 -1.064 3.019 -3.214 6.084 -3.164 1.816
O11 1.165 2.988 -3.411 5.044 0.423 -0.811
C12 0.862 1.780 -0.724 0.193 -0.228 0.497
C13 1.071 0.598 0.217 0.046 -0.029 0.036
H14 1.521 -0.400 2.748 0.007 -0.004 0.001
H15 0.459 -1.479 3.641 0.000 0.001 0.003
H16 -0.094 0.144 3.217 0.001 -0.009 0.001
H17 1.811 -2.044 0.845 0.004 0.003 0.000
H18 0.403 -2.867 0.165 0.001 0.000 -0.003
H19 0.885 -3.170 1.829 -0.001 0.003 -0.001
H20 -2.167 -1.063 2.202 0.010 -0.011 -0.009
H21 -1.916 -2.365 1.034 -0.005 -0.005 -0.006
H22 -1.397 -2.571 2.700 0.005 -0.001 -0.001
H23 -0.917 0.610 0.981 0.006 -0.008 -0.011
H24 -1.842 -1.057 -0.610 0.017 0.049 -0.038
H25 -0.241 -1.299 -1.287 0.009 -0.025 0.008
H26 -1.806 1.323 -1.287 0.040 0.027 -0.055
H27 -1.568 0.275 -2.668 0.032 0.061 0.029
H28 0.889 0.650 -2.539 0.209 -0.602 0.369
H29 0.943 3.754 -3.955 -0.830 -0.270 0.278
H30 1.812 2.268 -0.938 0.046 -0.001 0.019
H31 0.216 2.519 -0.241 -0.025 -0.009 -0.100
H32 1.774 -0.101 -0.245 -0.009 0.016 0.004
H33 1.535 0.958 1.134 -0.009 0.009 -0.002

COC/C(C)=C\NC(C)=O:

Energy above the relaxed shape: 0.236 eV

atom x y z Fx Fy Fz
C1 1.280 0.556 1.944 0.013 0.007 0.041
O2 1.504 0.995 0.617 0.002 -0.010 -0.008
C3 1.913 -0.069 -0.228 0.017 0.008 -0.016
C4 0.846 -1.088 -0.540 0.000 0.003 0.007
C5 1.339 -2.475 -0.820 0.003 -0.007 -0.013
C6 -0.458 -0.797 -0.621 -0.053 -0.029 -0.057
N7 -1.008 0.465 -0.405 -0.075 0.273 -0.020
C8 -2.353 0.698 -0.505 -0.731 0.312 0.465
C9 -2.844 2.126 -0.216 4.842 0.256 -3.199
O10 -3.151 -0.175 -0.787 0.053 -0.165 -0.121
H11 2.190 0.115 2.361 -0.017 0.010 -0.012
H12 1.006 1.431 2.528 0.006 -0.007 -0.009
H13 0.474 -0.180 1.989 -0.003 -0.004 -0.004
H14 2.771 -0.580 0.226 -0.001 0.004 0.000
H15 2.265 0.404 -1.147 -0.006 0.000 0.004
H16 0.521 -3.134 -1.102 0.003 0.004 0.004
H17 2.068 -2.477 -1.635 -0.011 0.007 0.014
H18 1.837 -2.898 0.054 0.001 -0.005 0.004
H19 -1.197 -1.547 -0.865 0.018 0.019 0.008
H20 -0.382 1.205 -0.131 -0.005 0.002 0.023
H21 -3.659 2.128 0.363 -2.944 -0.021 2.089
H22 -1.991 2.726 0.197 -0.938 -0.370 -0.038
H23 -3.040 2.572 -1.222 -0.174 -0.288 0.841

Nc1ccc(CC(O)(O)c2ccc(N)cc2)cc1:

Energy above the relaxed shape: 9.980 eV

atom x y z Fx Fy Fz
N1 3.707 -1.170 4.708 -6.305 6.276 -7.797
C2 2.657 -1.092 3.493 0.274 1.086 11.629
C3 3.131 -1.271 2.349 1.669 -2.357 -10.141
C4 2.205 -1.267 1.167 1.566 0.418 5.259
C5 0.909 -0.986 1.539 -1.818 0.288 -7.121
C6 -0.157 -0.940 0.277 -0.925 9.086 11.843
C7 -0.285 0.841 -0.195 3.422 -4.807 0.920
O8 1.082 1.266 -0.413 -6.163 2.276 -8.501
O9 -0.849 1.452 0.895 1.925 -15.668 4.272
C10 -0.977 0.732 -1.455 -4.519 0.977 -2.385
C11 -0.442 0.877 -2.739 -2.370 -0.403 1.354
C12 -1.201 0.895 -3.980 5.722 0.096 3.131
C13 -2.450 0.783 -3.850 -10.686 -0.157 2.680
N14 -3.381 0.661 -4.923 3.110 1.072 -2.766
C15 -3.255 0.768 -2.501 4.497 -1.597 -1.588
C16 -2.466 0.586 -1.364 2.477 1.597 -5.488
C17 0.534 -0.449 2.699 -2.076 -1.114 6.863
C18 1.339 -0.709 3.886 1.492 0.174 -7.090
H19 4.402 -1.684 4.567 6.952 -5.534 -1.404
H20 3.283 -1.200 5.493 -3.283 -0.564 6.576
H21 4.138 -1.690 2.123 -0.669 0.856 0.581
H22 2.635 -1.422 0.231 -0.012 -0.496 -1.506
H23 0.285 -1.221 -0.427 5.796 -5.105 -10.895
H24 -1.097 -1.147 0.552 -3.220 -1.369 0.535
H25 1.435 1.066 0.316 4.948 -2.309 8.989
H26 -0.947 2.192 0.655 -2.533 16.843 -4.623
H27 0.559 0.901 -2.594 3.293 0.514 -0.989
H28 -0.758 0.988 -4.909 1.089 0.058 -1.598
H29 -4.305 1.035 -4.790 0.178 0.291 0.141
H30 -2.869 1.101 -5.795 -2.021 -1.221 1.971
H31 -4.297 0.515 -2.589 -0.234 0.352 0.271
H32 -2.914 0.569 -0.495 -2.049 -0.434 4.592
H33 -0.556 -0.248 2.948 1.475 0.110 -0.867
H34 1.110 -0.493 4.837 -1.001 0.766 3.151

CP(C)COC(=O)/C=C/c1ccccc1:

Energy above the relaxed shape: 0.227 eV

atom x y z Fx Fy Fz
C1 1.780 2.304 3.548 -5.295 0.522 -1.485
P2 0.828 0.888 4.306 0.475 0.086 0.032
C3 -0.826 1.085 3.539 0.112 0.219 -0.063
C4 1.506 -0.482 3.273 -0.024 -0.036 0.036
O5 1.401 -0.265 1.854 0.012 0.008 0.004
C6 0.394 -0.905 1.227 -0.001 -0.009 -0.016
O7 -0.382 -1.650 1.776 -0.013 0.000 -0.001
C8 0.386 -0.559 -0.206 0.005 -0.001 0.002
C9 -0.545 -1.085 -1.012 -0.010 -0.004 0.017
C10 -0.696 -0.849 -2.446 -0.009 0.007 -0.038
C11 0.120 0.037 -3.162 -0.006 -0.021 0.009
C12 -0.064 0.221 -4.523 -0.035 -0.021 0.004
C13 -1.068 -0.474 -5.198 0.035 0.025 0.009
C14 -1.885 -1.353 -4.499 -0.015 -0.013 0.009
C15 -1.700 -1.537 -3.134 0.019 0.014 0.008
H16 1.582 2.303 2.444 0.513 -0.045 0.855
H17 2.754 2.275 3.780 3.524 -0.060 0.822
H18 1.282 3.232 3.927 0.676 -0.640 -0.143
H19 -1.324 1.935 4.006 -0.002 -0.017 -0.017
H20 -1.423 0.193 3.717 0.059 -0.011 0.021
H21 -0.764 1.263 2.466 -0.022 0.002 -0.032
H22 2.571 -0.573 3.482 -0.009 0.007 -0.002
H23 1.007 -1.411 3.535 0.000 -0.024 -0.014
H24 1.155 0.118 -0.549 -0.002 0.001 0.003
H25 -1.262 -1.759 -0.555 0.007 0.002 -0.001
H26 0.900 0.585 -2.653 0.003 0.002 0.005
H27 0.572 0.908 -5.062 0.014 0.012 -0.014
H28 -1.208 -0.327 -6.259 -0.002 0.001 -0.010
H29 -2.666 -1.894 -5.014 -0.002 -0.002 -0.002
H30 -2.337 -2.221 -2.589 -0.002 -0.003 0.004

C=C[C@H](OC/C=C/OC)C(N)=O:

Energy above the relaxed shape: 2.048 eV

atom x y z Fx Fy Fz
C1 -1.785 -1.752 -2.237 0.110 0.037 0.088
C2 -1.965 -1.421 -0.961 -0.272 -0.192 0.021
C3 -0.844 -1.092 -0.013 1.133 1.033 -1.705
O4 0.423 -1.092 -0.635 0.550 0.732 -0.923
C5 0.759 0.164 -1.232 0.141 -0.011 -0.143
C6 1.079 1.210 -0.218 -0.016 -0.006 0.012
C7 0.323 2.309 -0.108 0.042 0.011 0.056
O8 0.477 3.340 0.744 -0.006 -0.031 -0.036
C9 1.560 3.234 1.651 0.016 0.013 -0.013
C10 -0.664 -2.066 1.006 -13.248 0.170 6.833
N11 0.280 -2.782 1.321 5.897 -2.243 -0.700
O12 -1.860 -2.222 1.828 5.276 0.892 -3.859
H13 -0.795 -1.803 -2.667 0.008 -0.021 -0.015
H14 -2.627 -1.990 -2.869 -0.012 0.029 -0.004
H15 -2.954 -1.390 -0.523 0.071 -0.003 0.046
H16 -1.036 -0.118 0.449 -0.004 -0.158 0.161
H17 -0.056 0.498 -1.881 0.004 -0.018 0.006
H18 1.623 -0.056 -1.857 0.010 0.035 -0.021
H19 1.932 1.038 0.422 0.002 0.008 0.003
H20 -0.531 2.469 -0.752 -0.037 0.010 -0.024
H21 1.531 4.128 2.264 0.002 -0.006 -0.003
H22 1.451 2.350 2.279 -0.003 -0.008 0.015
H23 2.509 3.182 1.114 -0.016 0.001 0.008
H24 1.051 -2.632 0.696 0.906 -0.487 0.118
H25 0.314 -3.482 2.037 -0.553 0.213 0.081